## Conformers of O=C(O)Cc1ccc(F)o1 (computed, isolated molecules, atoms numbered as in the SMILES, hydrogens last, ±0.004 eV)

| conformer | shape | energy above the lowest (eV) |
| --- | --- | --- |
| 1 | O1-C2-O3-H11 0°; O1-C2-C4-C5 -10°; C2-C4-C5-C6 107° | 0.000 |
| 2 | O1-C2-O3-H11 -1°; O1-C2-C4-C5 141°; C2-C4-C5-C6 113° | 0.017 |
| 3 | O1-C2-O3-H11 178°; O1-C2-C4-C5 -139°; C2-C4-C5-C6 110° | 0.132 |
| 4 | O1-C2-O3-H11 -180°; O1-C2-C4-C5 0°; C2-C4-C5-C6 0° | 0.229 |